Computed electron affinities of radicals (gas phase, 298.15 K, ±0.02 eV)

radical: anion, electron affinity (eV)
[C]#Cc1ccc(C)cc1: [C-]#Cc1ccc(C)cc1, 3.096
[C]#CCOC(=O)C=C: [C-]#CCOC(=O)C=C, 3.331